Conformers, calculated (isolated molecules, atoms numbered as in the SMILES, hydrogens last, ±0.4 kJ/mol):

**Cc1c[nH]nc1C[C@@H]1CCc2ncccc2C[C@H]1NCNO**

conformer: shape | ΔE (kJ/mol)
1: N5-C6-C7-C8 6°; C6-C7-C8-C9 -144°; C17-C18-N19-C20 -101°; C18-N19-C20-N21 -73°; N19-C20-N21-O22 -82°; hydrogen bond N19-H···N5 2.16 Å | 0.00
2: N5-C6-C7-C8 22°; C6-C7-C8-C9 -150°; C17-C18-N19-C20 -72°; C18-N19-C20-N21 -92°; N19-C20-N21-O22 -51°; hydrogen bond O22-H···N19 2.07 Å | 1.54
3: N5-C6-C7-C8 86°; C6-C7-C8-C9 69°; C17-C18-N19-C20 70°; C18-N19-C20-N21 -164°; N19-C20-N21-O22 76° | 4.22
4: N5-C6-C7-C8 99°; C6-C7-C8-C9 -79°; C17-C18-N19-C20 -92°; C18-N19-C20-N21 -179°; N19-C20-N21-O22 59° | 4.91
5: N5-C6-C7-C8 27°; C6-C7-C8-C9 -154°; C17-C18-N19-C20 -126°; C18-N19-C20-N21 81°; N19-C20-N21-O22 172°; hydrogen bond N19-H···N5 2.24 Å | 10.75

**CS(=O)(=O)c1nc(CN)c[nH]1**

1: C1-S2-C5-N6 -57°; N6-C7-C8-N9 -162°; C7-C8-N9-H17 71° | 0.00
2: C1-S2-C5-N6 -57°; N6-C7-C8-N9 60°; C7-C8-N9-H17 58° | 0.70
3: C1-S2-C5-N6 -56°; N6-C7-C8-N9 67°; C7-C8-N9-H17 -57° | 2.59
4: C1-S2-C5-N6 56°; N6-C7-C8-N9 66°; C7-C8-N9-H17 -170° | 3.03

**CN(C)CNC(=O)OCCc1ccccc1**

1: C1-N2-C4-N5 63°; N2-C4-N5-C6 -96°; C4-N5-C6-O7 -3°; N5-C6-O8-C9 -179°; C6-O8-C9-C10 81° | 0.00
2: C1-N2-C4-N5 -69°; N2-C4-N5-C6 100°; C4-N5-C6-O7 14°; N5-C6-O8-C9 176°; C6-O8-C9-C10 -112° | 0.25
3: C1-N2-C4-N5 -69°; N2-C4-N5-C6 103°; C4-N5-C6-O7 11°; N5-C6-O8-C9 -179°; C6-O8-C9-C10 -81° | 2.26
4: C1-N2-C4-N5 -69°; N2-C4-N5-C6 102°; C4-N5-C6-O7 10°; N5-C6-O8-C9 -177°; C6-O8-C9-C10 81° | 2.44
5: C1-N2-C4-N5 -63°; N2-C4-N5-C6 101°; C4-N5-C6-O7 -180°; N5-C6-O8-C9 177°; C6-O8-C9-C10 79° | 4.32

**N/C=C/C=C\C(N)=O**

1: H9-N1-C2-C3 156°; C2-C3-C4-C5 -180°; C4-C5-C6-N7 178°; C5-C6-N7-H15 -171° | 0.00
2: H9-N1-C2-C3 18°; C2-C3-C4-C5 -179°; C4-C5-C6-N7 33°; C5-C6-N7-H15 168° | 10.97
3: H9-N1-C2-C3 -16°; C2-C3-C4-C5 41°; C4-C5-C6-N7 39°; C5-C6-N7-H15 -19° | 24.88

16
N/C=C/C=C\C(N)=O conformer 1, 0.00 kJ/mol
N -3.089 0.037 1.509
C -2.100 -0.636 0.829
C -0.940 -0.095 0.404
C 0.054 -0.922 -0.222
C 1.260 -0.553 -0.702
C 1.800 0.819 -0.666
N 3.066 0.933 -1.177
O 1.200 1.799 -0.253
H -4.018 -0.336 1.441
H -3.051 1.041 1.471
H -2.289 -1.694 0.693
H -0.734 0.958 0.527
H -0.203 -1.973 -0.317
H 1.889 -1.313 -1.148
H 3.526 1.816 -1.055
H 3.630 0.120 -1.331

16
N/C=C/C=C\C(N)=O conformer 2, 10.97 kJ/mol
N -2.345 -2.057 0.257
C -1.380 -1.475 -0.538
C -0.573 -0.459 -0.175
C 0.438 0.038 -1.079
C 1.340 1.020 -0.885
C 1.554 1.830 0.337
N 1.325 1.214 1.544
O 1.913 2.992 0.274
H -2.640 -1.524 1.056
H -3.106 -2.500 -0.225
H -1.258 -1.941 -1.508
H -0.710 0.016 0.787
H 0.435 -0.422 -2.063
H 1.960 1.335 -1.712
H 1.661 1.721 2.344
H 1.387 0.212 1.585

16
N/C=C/C=C\C(N)=O conformer 3, 24.88 kJ/mol
N -0.208 2.325 1.232
C 0.311 1.188 0.644
C 0.513 1.003 -0.672
C 0.990 -0.256 -1.235
C 0.647 -1.511 -0.898
C -0.390 -1.976 0.066
N -1.562 -1.283 0.108
O -0.214 -2.989 0.722
H -0.218 3.152 0.658
H 0.098 2.508 2.171
H 0.512 0.380 1.337
H 0.395 1.842 -1.350
H 1.744 -0.160 -2.010
H 1.189 -2.335 -1.342
H -1.601 -0.353 -0.267
H -2.206 -1.534 0.836

**N/C=C\C=C\C(N)=O**

1: H9-N1-C2-C3 -157°; C2-C3-C4-C5 180°; C4-C5-C6-N7 180°; C5-C6-N7-H15 12° | 0.00
2: H9-N1-C2-C3 156°; C2-C3-C4-C5 26°; C4-C5-C6-N7 -174°; C5-C6-N7-H15 171° | 7.26
3: H9-N1-C2-C3 24°; C2-C3-C4-C5 -176°; C4-C5-C6-N7 21°; C5-C6-N7-H15 171° | 8.92
4: H9-N1-C2-C3 20°; C2-C3-C4-C5 24°; C4-C5-C6-N7 18°; C5-C6-N7-H15 26° | 12.53

16
N/C=C\C=C\C(N)=O conformer 1, 0.00 kJ/mol
N 0.241 -0.387 3.086
C 1.258 0.103 2.297
C 1.234 0.263 0.956
C 0.086 -0.003 0.132
C 0.036 0.154 -1.202
C -1.213 -0.153 -1.932
N -1.150 0.044 -3.282
O -2.237 -0.531 -1.387
H 0.263 -0.119 4.052
H -0.685 -0.392 2.695
H 2.168 0.321 2.839
H 2.141 0.608 0.480
H -0.830 -0.362 0.590
H 0.897 0.505 -1.757
H -0.273 0.200 -3.739
H -1.936 -0.252 -3.830

16
N/C=C\C=C\C(N)=O conformer 2, 7.26 kJ/mol
N 1.725 1.670 -0.105
C 2.013 0.744 -1.088
C 1.358 -0.411 -1.325
C 0.244 -0.939 -0.569
C -0.656 -0.252 0.160
C -1.736 -0.980 0.867
N -2.661 -0.174 1.473
O -1.798 -2.194 0.939
H 2.499 2.249 0.167
H 1.210 1.312 0.684
H 2.844 1.015 -1.724
H 1.745 -1.027 -2.124
H 0.095 -2.014 -0.595
H -0.670 0.830 0.187
H -3.482 -0.624 1.835
H -2.729 0.793 1.219

16
N/C=C\C=C\C(N)=O conformer 3, 8.92 kJ/mol
N 2.700 -0.586 0.741
C 1.698 -0.613 1.694
C 0.388 -0.366 1.492
C -0.189 0.010 0.225
C -1.486 0.321 0.049
C -2.085 0.742 -1.235
N -1.398 0.408 -2.379
O -3.116 1.389 -1.273
H 2.529 -0.030 -0.078
H 3.629 -0.463 1.099
H 2.032 -0.918 2.676
H -0.275 -0.466 2.340
H 0.468 0.057 -0.637
H -2.170 0.343 0.886
H -1.901 0.585 -3.231
H -0.823 -0.414 -2.367

16
N/C=C\C=C\C(N)=O conformer 4, 12.53 kJ/mol
N 0.643 -1.737 -1.735
C 0.242 -2.305 -0.550
C -0.195 -1.662 0.555
C -0.287 -0.231 0.744
C -0.401 0.719 -0.207
C -0.512 2.168 0.064
N -0.119 2.607 1.303
O -0.967 2.932 -0.770
H 0.909 -0.766 -1.705
H 1.246 -2.302 -2.306
H 0.271 -3.385 -0.545
H -0.455 -2.285 1.398
H -0.301 0.094 1.780
H -0.546 0.473 -1.250
H 0.557 2.076 1.820
H -0.082 3.606 1.404

**C[C@@H]1CCC=C1CCO**

1: C5-C6-C7-C8 103°; C6-C7-C8-O9 -62°; C7-C8-O9-H23 45° | 0.00
2: C5-C6-C7-C8 12°; C6-C7-C8-O9 66°; C7-C8-O9-H23 -51° | 2.37
3: C5-C6-C7-C8 113°; C6-C7-C8-O9 176°; C7-C8-O9-H23 63° | 5.38
4: C5-C6-C7-C8 114°; C6-C7-C8-O9 179°; C7-C8-O9-H23 179° | 5.68
5: C5-C6-C7-C8 107°; C6-C7-C8-O9 68°; C7-C8-O9-H23 -179° | 6.17